Conformers (computed, isolated molecules, atoms numbered as in the SMILES, hydrogens last, machine-learned potential, ±0.1 kcal/mol)

CCC(C)(C)c1ccccc1:

conformer	shape	ΔE (kcal/mol)
1	C1-C2-C3-C4 179°; C2-C3-C6-C7 58°	0.00
2	C1-C2-C3-C4 59°; C2-C3-C6-C7 68°	1.15
3	C1-C2-C3-C4 60°; C2-C3-C6-C7 180°	1.72

C=C(C)C/N=C(/Cc1ccc(N)cc1)OC:

conformer	shape	ΔE (kcal/mol)
1	C1-C2-C4-N5 0°; C2-C4-N5-C6 176°; N5-C6-C7-C8 103°; C6-C7-C8-C9 -43°; C10-C11-N12-H28 -27°	0.00
2	C1-C2-C4-N5 -124°; C2-C4-N5-C6 175°; N5-C6-C7-C8 103°; C6-C7-C8-C9 137°; C10-C11-N12-H28 27°	0.03
3	C1-C2-C4-N5 126°; C2-C4-N5-C6 -174°; N5-C6-C7-C8 105°; C6-C7-C8-C9 -42°; C10-C11-N12-H28 -156°	0.07
4	C1-C2-C4-N5 126°; C2-C4-N5-C6 180°; N5-C6-C7-C8 103°; C6-C7-C8-C9 138°; C10-C11-N12-H28 157°	0.08
5	C1-C2-C4-N5 115°; C2-C4-N5-C6 -92°; N5-C6-C7-C8 -105°; C6-C7-C8-C9 -148°; C10-C11-N12-H28 -28°	0.22

C=C(C)C/N=C(\Cc1ccc(N)cc1)OC:

conformer	shape	ΔE (kcal/mol)
1	C1-C2-C4-N5 -119°; C2-C4-N5-C6 120°; N5-C6-C7-C8 -69°; C6-C7-C8-C9 -41°; C10-C11-N12-H28 -27°	0.00
2	C1-C2-C4-N5 -128°; C2-C4-N5-C6 90°; N5-C6-C7-C8 78°; C6-C7-C8-C9 -141°; C10-C11-N12-H28 -156°	0.50
3	C1-C2-C4-N5 -1°; C2-C4-N5-C6 171°; N5-C6-C7-C8 75°; C6-C7-C8-C9 53°; C10-C11-N12-H28 -28°	0.69
4	C1-C2-C4-N5 -1°; C2-C4-N5-C6 -170°; N5-C6-C7-C8 -77°; C6-C7-C8-C9 -60°; C10-C11-N12-H28 156°	0.69
5	C1-C2-C4-N5 1°; C2-C4-N5-C6 -177°; N5-C6-C7-C8 -81°; C6-C7-C8-C9 -61°; C10-C11-N12-H28 -27°	0.73

COC(Cl)Cl:

conformer	shape	ΔE (kcal/mol)
1	C1-O2-C3-Cl4 61°	0.00
2	C1-O2-C3-Cl4 -169°	2.25

9
COC(Cl)Cl conformer 1, 0.00 kcal/mol
C 1.0235 0.1767 -0.6446
O -0.0830 -0.7084 -0.4732
C -0.9885 -0.3710 0.4696
Cl -1.7871 1.2023 0.1497
Cl -0.2993 -0.3250 2.1244
H 1.6218 -0.2593 -1.4358
H 1.6041 0.2413 0.2733
H 0.6756 1.1645 -0.9388
H -1.7671 -1.1211 0.4753

9
COC(Cl)Cl conformer 2, 2.25 kcal/mol
C 0.5371 1.0368 -0.4245
O 0.7258 -0.3417 -0.1161
C -0.3714 -0.9153 0.4469
Cl 0.0951 -2.4897 1.0690
Cl -1.7196 -1.1031 -0.7319
H 1.5008 1.4029 -0.7583
H 0.2205 1.5874 0.4634
H -0.2028 1.1537 -1.2145
H -0.7854 -0.3309 1.2661

NS(=O)(=O)[C@@H]1CCNC1:

conformer	shape	ΔE (kcal/mol)
1	H10-N1-S2-O3 -130°; N1-S2-C5-C6 174°	0.00
2	H10-N1-S2-O3 133°; N1-S2-C5-C6 -67°	0.02
3	H10-N1-S2-O3 -5°; N1-S2-C5-C6 55°	0.17
4	H10-N1-S2-O3 -3°; N1-S2-C5-C6 64°	1.08
5	H10-N1-S2-O3 -131°; N1-S2-C5-C6 -178°	1.47

19
NS(=O)(=O)[C@@H]1CCNC1 conformer 1, 0.00 kcal/mol
N 0.6272 1.8059 -1.9150
S -0.0265 1.6856 -0.4056
O 1.0316 1.8756 0.5388
O -1.2018 2.4985 -0.3749
C -0.5287 -0.0111 -0.3334
C -1.0345 -0.3464 1.0857
C 0.0503 -1.2845 1.6295
N 0.5685 -2.0115 0.4699
C 0.6481 -0.9931 -0.5747
H 0.0951 2.4464 -2.4861
H 1.6049 2.0539 -1.8675
H -1.3103 -0.1072 -1.0843
H -1.1873 0.5399 1.6986
H -1.9874 -0.8689 1.0103
H 0.8653 -0.6986 2.0550
H -0.3144 -1.9729 2.3879
H -0.1124 -2.7099 0.1952
H 0.6178 -1.4381 -1.5650
H 1.5946 -0.4636 -0.4645

19
NS(=O)(=O)[C@@H]1CCNC1 conformer 2, 0.02 kcal/mol
N 1.9945 0.9786 1.6113
S 0.5386 0.2070 1.6420
O -0.4678 1.2129 1.7903
O 0.6335 -0.8876 2.5568
C 0.4225 -0.4726 0.0115
C 0.2963 0.6041 -1.0858
C -1.1082 0.3843 -1.6419
N -1.2779 -1.0581 -1.4788
C -0.8564 -1.3220 -0.1051
H 2.6589 0.5216 2.2191
H 1.8856 1.9588 1.8273
H 1.3164 -1.0795 -0.1117
H 1.0432 0.4201 -1.8540
H 0.4364 1.6109 -0.7005
H -1.8311 0.9625 -1.0535
H -1.1968 0.6689 -2.6881
H -2.2346 -1.3475 -1.6310
H -0.6612 -2.3783 0.0570
H -1.5917 -0.9841 0.6353

19
NS(=O)(=O)[C@@H]1CCNC1 conformer 3, 0.17 kcal/mol
N -0.7483 -1.1302 1.7242
S -0.7388 0.5189 1.6598
O -2.1012 0.9513 1.6584
O 0.1925 0.9877 2.6384
C -0.0469 0.8578 0.0669
C -0.8011 0.1731 -1.0884
C 0.2482 -0.7760 -1.6870
N 1.5532 -0.1725 -1.4121
C 1.4166 0.3683 -0.0627
H -1.6911 -1.4759 1.8312
H -0.1341 -1.4662 2.4518
H -0.1119 1.9441 0.0079
H -1.7016 -0.3375 -0.7527
H -1.1028 0.9222 -1.8185
H 0.2079 -1.7414 -1.1822
H 0.1184 -0.9412 -2.7537
H 1.7000 0.5937 -2.0587
H 2.1380 1.1576 0.1257
H 1.6029 -0.4338 0.6519

19
NS(=O)(=O)[C@@H]1CCNC1 conformer 4, 1.08 kcal/mol
N 0.7695 -0.2464 2.1550
S -0.4203 -1.1610 1.4903
O 0.0828 -2.4914 1.3479
O -1.6264 -0.8903 2.2093
C -0.6136 -0.4931 -0.1389
C 0.6372 -0.6543 -1.0148
C 0.6304 0.6292 -1.8346
N 0.2055 1.6097 -0.8407
C -0.9392 1.0136 -0.1530
H 1.5872 -0.7961 2.3699
H 0.4330 0.2892 2.9404
H -1.4492 -1.0755 -0.5266
H 0.6024 -1.5597 -1.6134
H 1.5307 -0.6795 -0.3933
H -0.0725 0.5341 -2.6740
H 1.6110 0.8826 -2.2321
H -0.0327 2.4996 -1.2553
H -1.8853 1.1624 -0.6840
H -1.0504 1.4269 0.8480

NC(=O)CNS(=O)(=O)c1cccc(N)c1:

conformer	shape	ΔE (kcal/mol)
1	H16-N1-C2-O3 164°; N1-C2-C4-N5 159°; C2-C4-N5-S6 -95°; C4-N5-S6-O7 172°; N5-S6-C9-C10 79°	0.00
2	H16-N1-C2-O3 174°; N1-C2-C4-N5 -20°; C2-C4-N5-S6 147°; C4-N5-S6-O7 -52°; N5-S6-C9-C10 84°	0.20
3	H16-N1-C2-O3 -173°; N1-C2-C4-N5 19°; C2-C4-N5-S6 -147°; C4-N5-S6-O7 52°; N5-S6-C9-C10 90°	0.23
4	H16-N1-C2-O3 -165°; N1-C2-C4-N5 38°; C2-C4-N5-S6 -94°; C4-N5-S6-O7 168°; N5-S6-C9-C10 -77°; hydrogen bond N1-H···O8 2.04 Å	0.55
5	H16-N1-C2-O3 171°; N1-C2-C4-N5 163°; C2-C4-N5-S6 -102°; C4-N5-S6-O7 -57°; N5-S6-C9-C10 71°	0.94